Calculated bond lengths and angles (isolated molecules, atoms numbered as in the SMILES, hydrogens last):

**CC[C@H]1CC[C@H](C(C)C)[C@H]1NC**

| bond | length (Å) |
| --- | --- |
| C1-C2 | 1.524 |
| C2-C3 | 1.521 |
| C3-C4 | 1.524 |
| C4-C5 | 1.525 |
| C5-C6 | 1.548 |
| C6-C7 | 1.532 |
| C7-C8 | 1.526 |
| C7-C9 | 1.525 |
| C6-C10 | 1.554 |
| C10-N11 | 1.462 |
| N11-C12 | 1.455 |
| C10-C3 | 1.538 |
| C1-H13 | 1.091 |
| C1-H14 | 1.089 |
| C1-H15 | 1.091 |
| C2-H16 | 1.093 |
| C2-H17 | 1.092 |
| C3-H18 | 1.098 |
| C4-H19 | 1.090 |
| C4-H20 | 1.091 |
| C5-H21 | 1.094 |
| C5-H22 | 1.089 |
| C6-H23 | 1.094 |
| C7-H24 | 1.097 |
| C8-H25 | 1.090 |
| C8-H26 | 1.092 |
| C8-H27 | 1.088 |
| C9-H28 | 1.090 |
| C9-H29 | 1.092 |
| C9-H30 | 1.088 |
| C10-H31 | 1.100 |
| N11-H32 | 1.011 |
| C12-H33 | 1.099 |
| C12-H34 | 1.089 |
| C12-H35 | 1.088 |

| angle | value (degrees) |
| --- | --- |
| C1-C2-C3 | 113.2 |
| C2-C3-C4 | 115.4 |
| C2-C3-C10 | 116.7 |
| C4-C3-C10 | 102.8 |
| C3-C4-C5 | 102.1 |
| C4-C5-C6 | 105.7 |
| C5-C6-C7 | 112.6 |
| C5-C6-C10 | 105.2 |
| C7-C6-C10 | 114.4 |
| C6-C7-C8 | 111.1 |
| C6-C7-C9 | 112.3 |
| C8-C7-C9 | 108.9 |
| C6-C10-N11 | 110.1 |
| C6-C10-C3 | 104.4 |

**CC[C@H]1CC[C@H](C(F)(F)F)[C@@H]2SCCC[C@H]12**

| bond | length (Å) |
| --- | --- |
| C1-C2 | 1.525 |
| C2-C3 | 1.532 |
| C3-C4 | 1.530 |
| C4-C5 | 1.524 |
| C5-C6 | 1.526 |
| C6-C7 | 1.513 |
| C7-F8 | 1.335 |
| C7-F9 | 1.344 |
| C7-F10 | 1.340 |
| C6-C11 | 1.531 |
| C11-S12 | 1.824 |
| S12-C13 | 1.807 |
| C13-C14 | 1.520 |
| C14-C15 | 1.524 |
| C15-C16 | 1.530 |
| C16-C3 | 1.536 |
| C16-C11 | 1.539 |
| C1-H17 | 1.089 |
| C1-H18 | 1.090 |
| C1-H19 | 1.089 |
| C2-H20 | 1.093 |
| C2-H21 | 1.092 |
| C3-H22 | 1.094 |
| C4-H23 | 1.092 |
| C4-H24 | 1.094 |
| C5-H25 | 1.090 |
| C5-H26 | 1.091 |
| C6-H27 | 1.095 |
| C11-H28 | 1.093 |
| C13-H29 | 1.089 |
| C13-H30 | 1.092 |
| C14-H31 | 1.092 |
| C14-H32 | 1.092 |
| C15-H33 | 1.095 |
| C15-H34 | 1.090 |
| C16-H35 | 1.098 |

| angle | value (degrees) |
| --- | --- |
| C1-C2-C3 | 115.4 |
| C2-C3-C4 | 111.5 |
| C2-C3-C16 | 113.5 |
| C4-C3-C16 | 109.8 |
| C3-C4-C5 | 112.1 |
| C4-C5-C6 | 109.7 |
| C5-C6-C7 | 111.7 |
| C5-C6-C11 | 112.0 |
| C7-C6-C11 | 114.3 |
| C6-C7-F8 | 113.5 |
| C6-C7-F9 | 110.3 |
| C6-C7-F10 | 111.9 |
| F8-C7-F9 | 106.7 |
| F8-C7-F10 | 107.4 |

**CC[C@H]1CC[C@H](C(F)(F)F)[C@@H]2SCCC[C@@H]12**

| bond | length (Å) |
| --- | --- |
| C1-C2 | 1.524 |
| C2-C3 | 1.532 |
| C3-C4 | 1.549 |
| C4-C5 | 1.533 |
| C5-C6 | 1.525 |
| C6-C7 | 1.511 |
| C7-F8 | 1.345 |
| C7-F9 | 1.337 |
| C7-F10 | 1.337 |
| C6-C11 | 1.544 |
| C11-S12 | 1.826 |
| S12-C13 | 1.808 |
| C13-C14 | 1.520 |
| C14-C15 | 1.525 |
| C15-C16 | 1.526 |
| C16-C3 | 1.535 |
| C16-C11 | 1.540 |
| C1-H17 | 1.089 |
| C1-H18 | 1.090 |
| C1-H19 | 1.090 |
| C2-H20 | 1.091 |
| C2-H21 | 1.093 |
| C3-H22 | 1.095 |
| C4-H23 | 1.090 |
| C4-H24 | 1.092 |
| C5-H25 | 1.089 |
| C5-H26 | 1.091 |
| C6-H27 | 1.093 |
| C11-H28 | 1.093 |
| C13-H29 | 1.092 |
| C13-H30 | 1.089 |
| C14-H31 | 1.093 |
| C14-H32 | 1.092 |
| C15-H33 | 1.094 |
| C15-H34 | 1.093 |
| C16-H35 | 1.095 |

| angle | value (degrees) |
| --- | --- |
| C1-C2-C3 | 112.8 |
| C2-C3-C4 | 113.1 |
| C2-C3-C16 | 113.8 |
| C4-C3-C16 | 109.1 |
| C3-C4-C5 | 113.1 |
| C4-C5-C6 | 108.8 |
| C5-C6-C7 | 112.1 |
| C5-C6-C11 | 110.7 |
| C7-C6-C11 | 115.9 |
| C6-C7-F8 | 110.0 |
| C6-C7-F9 | 112.1 |
| C6-C7-F10 | 113.3 |
| F8-C7-F9 | 106.6 |
| F8-C7-F10 | 106.6 |

**CC[C@H]1CC[C@H]([C@H](O)[C@@H]2CC[C@@](C#N)(C(F)(F)F)NC2)CCSC1**

| bond | length (Å) |
| --- | --- |
| C1-C2 | 1.523 |
| C2-C3 | 1.529 |
| C3-C4 | 1.526 |
| C4-C5 | 1.534 |
| C5-C6 | 1.530 |
| C6-C7 | 1.546 |
| C7-O8 | 1.428 |
| C7-C9 | 1.527 |
| C9-C10 | 1.526 |
| C10-C11 | 1.524 |
| C11-C12 | 1.533 |
| C12-C13 | 1.488 |
| C13#N14 | 1.157 |
| C12-C15 | 1.532 |
| C15-F16 | 1.337 |
| C15-F17 | 1.333 |
| C15-F18 | 1.327 |
| C12-N19 | 1.450 |
| N19-C20 | 1.465 |
| C6-C21 | 1.542 |
| C21-C22 | 1.536 |
| C22-S23 | 1.819 |
| S23-C24 | 1.813 |
| C24-C3 | 1.533 |
| C20-C9 | 1.523 |
| C1-H25 | 1.089 |
| C1-H26 | 1.089 |
| C1-H27 | 1.091 |
| C2-H28 | 1.094 |
| C2-H29 | 1.093 |
| C3-H30 | 1.098 |
| C4-H31 | 1.092 |
| C4-H32 | 1.092 |
| C5-H33 | 1.092 |
| C5-H34 | 1.094 |
| C6-H35 | 1.095 |
| C7-H36 | 1.097 |
| O8-H37 | 0.958 |
| C9-H38 | 1.094 |
| C10-H39 | 1.089 |
| C10-H40 | 1.093 |
| C11-H41 | 1.089 |
| C11-H42 | 1.089 |
| N19-H43 | 1.012 |
| C20-H44 | 1.098 |
| C20-H45 | 1.090 |
| C21-H46 | 1.090 |
| C21-H47 | 1.088 |
| C22-H48 | 1.090 |
| C22-H49 | 1.090 |
| C24-H50 | 1.089 |
| C24-H51 | 1.090 |

| angle | value (degrees) |
| --- | --- |
| C1-C2-C3 | 114.5 |
| C2-C3-C4 | 109.4 |
| C2-C3-C24 | 111.7 |
| C4-C3-C24 | 112.0 |
| C3-C4-C5 | 115.2 |
| C4-C5-C6 | 113.4 |
| C5-C6-C7 | 110.3 |
| C5-C6-C21 | 113.1 |
| C7-C6-C21 | 112.9 |
| C6-C7-O8 | 112.9 |
| C6-C7-C9 | 115.5 |
| O8-C7-C9 | 105.6 |
| C7-C9-C10 | 114.6 |
| C7-C9-C20 | 111.4 |

**CC[C@H]1CC[C@H]([C@@H](O)[C@H]2CC[C@](C#N)(C(F)(F)F)NC2)CCSC1**

| bond | length (Å) |
| --- | --- |
| C1-C2 | 1.524 |
| C2-C3 | 1.530 |
| C3-C4 | 1.531 |
| C4-C5 | 1.527 |
| C5-C6 | 1.529 |
| C6-C7 | 1.542 |
| C7-O8 | 1.425 |
| C7-C9 | 1.528 |
| C9-C10 | 1.530 |
| C10-C11 | 1.524 |
| C11-C12 | 1.538 |
| C12-C13 | 1.477 |
| C13#N14 | 1.155 |
| C12-C15 | 1.535 |
| C15-F16 | 1.324 |
| C15-F17 | 1.340 |
| C15-F18 | 1.333 |
| C12-N19 | 1.457 |
| N19-C20 | 1.467 |
| C6-C21 | 1.541 |
| C21-C22 | 1.526 |
| C22-S23 | 1.809 |
| S23-C24 | 1.811 |
| C24-C3 | 1.538 |
| C20-C9 | 1.529 |
| C1-H25 | 1.091 |
| C1-H26 | 1.089 |
| C1-H27 | 1.089 |
| C2-H28 | 1.094 |
| C2-H29 | 1.093 |
| C3-H30 | 1.096 |
| C4-H31 | 1.093 |
| C4-H32 | 1.091 |
| C5-H33 | 1.094 |
| C5-H34 | 1.094 |
| C6-H35 | 1.095 |
| C7-H36 | 1.099 |
| O8-H37 | 0.960 |
| C9-H38 | 1.096 |
| C10-H39 | 1.091 |
| C10-H40 | 1.091 |
| C11-H41 | 1.089 |
| C11-H42 | 1.092 |
| N19-H43 | 1.014 |
| C20-H44 | 1.091 |
| C20-H45 | 1.087 |
| C21-H46 | 1.092 |
| C21-H47 | 1.090 |
| C22-H48 | 1.091 |
| C22-H49 | 1.093 |
| C24-H50 | 1.091 |
| C24-H51 | 1.089 |

| angle | value (degrees) |
| --- | --- |
| C1-C2-C3 | 113.9 |
| C2-C3-C4 | 111.9 |
| C2-C3-C24 | 110.2 |
| C4-C3-C24 | 115.8 |
| C3-C4-C5 | 118.3 |
| C4-C5-C6 | 116.3 |
| C5-C6-C7 | 110.5 |
| C5-C6-C21 | 113.5 |
| C7-C6-C21 | 113.9 |
| C6-C7-O8 | 111.0 |
| C6-C7-C9 | 117.6 |
| O8-C7-C9 | 106.9 |
| C7-C9-C10 | 110.0 |
| C7-C9-C20 | 114.9 |

**CC[C@H]1CC[C@H]([C@@H](O)[C@H]2CC[C@@](C#N)(C(F)(F)F)NC2)CCSC1**

| bond | length (Å) |
| --- | --- |
| C1-C2 | 1.524 |
| C2-C3 | 1.534 |
| C3-C4 | 1.532 |
| C4-C5 | 1.537 |
| C5-C6 | 1.541 |
| C6-C7 | 1.533 |
| C7-O8 | 1.425 |
| C7-C9 | 1.528 |
| C9-C10 | 1.537 |
| C10-C11 | 1.534 |
| C11-C12 | 1.530 |
| C12-C13 | 1.486 |
| C13#N14 | 1.157 |
| C12-C15 | 1.535 |
| C15-F16 | 1.328 |
| C15-F17 | 1.337 |
| C15-F18 | 1.333 |
| C12-N19 | 1.451 |
| N19-C20 | 1.469 |
| C6-C21 | 1.535 |
| C21-C22 | 1.523 |
| C22-S23 | 1.810 |
| S23-C24 | 1.817 |
| C24-C3 | 1.529 |
| C20-C9 | 1.524 |
| C1-H25 | 1.089 |
| C1-H26 | 1.089 |
| C1-H27 | 1.091 |
| C2-H28 | 1.095 |
| C2-H29 | 1.092 |
| C3-H30 | 1.096 |
| C4-H31 | 1.091 |
| C4-H32 | 1.094 |
| C5-H33 | 1.092 |
| C5-H34 | 1.090 |
| C6-H35 | 1.095 |
| C7-H36 | 1.099 |
| O8-H37 | 0.964 |
| C9-H38 | 1.093 |
| C10-H39 | 1.093 |
| C10-H40 | 1.090 |
| C11-H41 | 1.089 |
| C11-H42 | 1.088 |
| N19-H43 | 1.009 |
| C20-H44 | 1.086 |
| C20-H45 | 1.094 |
| C21-H46 | 1.091 |
| C21-H47 | 1.095 |
| C22-H48 | 1.089 |
| C22-H49 | 1.091 |
| C24-H50 | 1.088 |
| C24-H51 | 1.092 |

| angle | value (degrees) |
| --- | --- |
| C1-C2-C3 | 114.9 |
| C2-C3-C4 | 109.1 |
| C2-C3-C24 | 109.3 |
| C4-C3-C24 | 115.5 |
| C3-C4-C5 | 116.3 |
| C4-C5-C6 | 116.4 |
| C5-C6-C7 | 111.5 |
| C5-C6-C21 | 116.9 |
| C7-C6-C21 | 112.1 |
| C6-C7-O8 | 112.8 |
| C6-C7-C9 | 113.4 |
| O8-C7-C9 | 108.6 |
| C7-C9-C10 | 112.6 |
| C7-C9-C20 | 110.9 |